Tautomers, calculated (gas phase, 298.15 K, machine-learned potential, ±0.016 eV)

tautomer A	tautomer B	ΔH (A to B) (eV)	ΔG (A to B) (eV)	B at equilibrium (%)
O=C1OCC1=C(O)O	O=C(O)C1COC1=O	-0.755	-0.763	>99
O=C(O)C1=C(O)OC1	O=C(O)C1COC1=O	-0.907	-0.908	>99
O=C(O)CC1=C(O)OC1	O=C(O)CC1COC1=O	-1.214	-1.227	>99
O=C1OCC1C=C(O)O	O=C(O)CC1COC1=O	-0.932	-0.960	>99
OC(O)=CC1=C(O)OC1	O=C(O)CC1COC1=O	-2.260	-2.234	>99
OC1=C(C2CCC2)CO1	O=C1OCC1C1CCC1	-1.396	-1.357	>99
OC1=C(C2CO2)CO1	O=C1OCC1C1CO1	-1.345	-1.325	>99
OC1=C(CCl)CO1	O=C1OCC1CCl	-1.372	-1.359	>99
OC1=C(CF)CO1	O=C1OCC1CF	-1.313	-1.279	>99